Geometry of CC(C)(C)C/C=C/C(=O)CC(C)(C)C, C13H24O, computed (isolated molecules, Å, at the energy minimum)

Rotational constants (GHz): 1.144, 0.328, 0.292

38
CC(C)(C)C/C=C/C(=O)CC(C)(C)C C13H24O
C -1.1160 1.1152 1.4637
C 1.6886 0.1467 -4.0986
H -0.6360 1.0121 -1.6940
H 1.7326 1.3580 -0.8641
C 1.1160 -1.1334 -2.0541
C -1.0239 0.1667 2.6576
H -0.1297 1.3200 1.0423
C -0.2367 0.8862 -2.7005
H 0.7050 -0.9606 2.0234
H -1.1057 -2.3215 -0.9924
H -3.0679 -0.5589 2.4673
H 1.7347 1.1228 -4.5827
C 0.6277 -1.1800 -0.6433
H 2.1273 -1.5508 -2.0927
H -0.6204 1.7442 4.0845
H 2.1886 2.1560 -2.3637
H -2.8765 0.8499 3.5213
H 3.1001 0.7508 -1.8074
C -1.0251 -1.8791 1.1155
H 1.0385 -0.4957 -4.6944
C -0.4948 -1.8015 -0.2625
C -2.4234 -0.0924 3.2097
O -2.0397 -2.5259 1.3184
C 2.1009 1.1846 -1.8757
H -0.9249 0.2491 -3.2586
C -0.1673 0.8120 3.7449
H 2.6912 -0.2833 -4.1073
H 0.4800 -1.7677 -2.6756
C -0.3409 -1.1604 2.2573
H -0.0698 0.1498 4.6064
H -0.2155 1.8645 -3.1824
H 1.2322 -0.6715 0.0984
H -1.7432 0.7029 0.6724
H -2.3819 -0.7541 4.0755
H -0.3696 -1.8357 3.1135
H -1.5517 2.0650 1.7762
H 0.8338 1.0371 3.3734
C 1.1634 0.2790 -2.6715